Distorted molecules, computed positions (Å) and forces (eV/Å, ±0.009). Atoms in the order of the SMILES, hydrogens last

# O=C(O)CCO/C=C\CCO

Energy above the relaxed shape: 3.262 eV

{"atoms": ["O", "C", "O", "C", "C", "O", "C", "C", "C", "C", "O", "H", "H", "H", "H", "H", "H", "H", "H", "H", "H", "H", "H"],
 "positions": [[-3.522, -0.612, -0.27], [-2.345, -0.37, -0.651], [-2.185, 0.808, -1.06], [-1.439, -1.509, -0.916], [-0.915, -2.16, 0.352], [-0.264, -1.068, 1.06], [1.182, -1.013, 0.976], [1.741, 0.176, 1.063], [1.057, 1.633, 0.945], [1.106, 2.238, -0.406], [0.692, 1.313, -1.396], [-1.107, 0.935, -1.081], [-0.568, -1.163, -1.355], [-1.896, -2.292, -1.553], [-1.787, -2.376, 1.072], [-0.005, -2.984, 0.452], [1.625, -1.88, 0.911], [2.877, 0.119, 0.891], [1.679, 2.125, 1.671], [0.026, 1.317, 1.41], [2.233, 2.516, -0.666], [0.4, 3.11, -0.41], [1.137, 0.55, -1.468]],
 "forces": [[2.542, -0.528, 0.032], [-7.009, -3.5, 1.379], [6.303, 3.542, -0.858], [0.648, -2.336, 0.374], [1.053, -0.274, 3.408], [2.084, 0.284, 0.161], [-5.908, 4.378, 0.452], [2.538, 1.828, -2.088], [-0.564, -4.619, 2.931], [2.062, 0.194, -0.685], [-4.114, 4.496, -0.442], [-2.994, 0.267, -0.589], [1.716, 0.67, -1.521], [-0.109, 0.827, 0.21], [1.287, -0.367, -1.337], [-2.996, 1.262, -1.382], [2.384, -4.467, -0.232], [-1.61, 0.329, 0.631], [-0.318, 1.055, 0.296], [1.501, 1.543, -1.17], [-2.392, -0.024, 0.645], [0.931, -0.72, -0.529], [2.966, -3.843, 0.316]]}

# C=CC/C=C/S[C@H](C=C)CN

Energy above the relaxed shape: 0.466 eV

{"atoms": ["C", "C", "C", "C", "C", "S", "C", "C", "C", "C", "N", "H", "H", "H", "H", "H", "H", "H", "H", "H", "H", "H", "H", "H", "H", "H"],
 "positions": [[-3.755, 0.097, -0.924], [-3.531, -1.043, -1.565], [-2.211, -1.891, -1.312], [-1.485, -1.496, -0.125], [-0.23, -1.091, -0.145], [0.738, -0.763, 1.277], [1.714, 0.677, 0.757], [2.599, 0.296, -0.336], [2.573, 0.777, -1.605], [2.408, 1.278, 1.991], [1.555, 1.807, 3.015], [-4.639, 0.606, -1.122], [-3.103, 0.438, -0.148], [-4.119, -1.385, -2.34], [-1.571, -1.889, -2.218], [-2.578, -2.936, -1.175], [-1.955, -1.602, 0.864], [0.309, -1.05, -1.073], [0.998, 1.411, 0.322], [3.397, -0.365, -0.069], [1.808, 1.443, -1.906], [3.271, 0.484, -2.346], [3.018, 2.076, 1.617], [3.026, 0.477, 2.415], [0.992, 2.591, 2.652], [0.899, 1.115, 3.29]],
 "forces": [[0.459, -1.079, 0.079], [3.543, -0.127, 1.497], [-2.46, -0.515, -1.392], [0.016, 0.018, 1.722], [0.992, 0.34, 0.007], [-0.185, -0.332, 0.504], [-1.703, 0.905, -0.574], [1.247, 0.466, -1.606], [-0.328, -0.683, 1.902], [-0.075, -0.804, -0.479], [-0.283, 1.265, -0.194], [-1.27, 1.074, -0.216], [0.231, 0.224, 0.219], [-1.398, -0.668, -1.408], [-0.374, 0.092, 0.484], [0.341, 0.501, -0.215], [-0.1, 0.126, -0.517], [0.193, 0.176, -0.393], [0.232, -0.206, 0.558], [0.386, -0.494, 0.088], [-0.667, 0.645, -0.246], [0.594, -0.316, -0.405], [0.624, 0.287, -0.068], [0.141, 0.335, 0.022], [0.494, -0.564, 0.226], [-0.653, -0.666, 0.405]]}